Computed conformers (gas phase, atoms numbered as in the SMILES, hydrogens last, ±0.1 kcal/mol)

COC/C=C/C(=O)CC(=O)O

conformer,shape,ΔE (kcal/mol)
1,C1-O2-C3-C4 180°; O2-C3-C4-C5 0°; C4-C5-C6-O7 -180°; C5-C6-C8-C9 -180°; C6-C8-C9-O10 -179°; hydrogen bond O11-H···O7 1.70 Å,0.00
2,C1-O2-C3-C4 -70°; O2-C3-C4-C5 132°; C4-C5-C6-O7 -2°; C5-C6-C8-C9 -165°; C6-C8-C9-O10 165°; hydrogen bond O11-H···O7 1.73 Å,1.62

COC/C=C\C(=O)CC(=O)O

conformer,shape,ΔE (kcal/mol)
1,C1-O2-C3-C4 -179°; O2-C3-C4-C5 180°; C4-C5-C6-O7 0°; C5-C6-C8-C9 165°; C6-C8-C9-O10 -164°; hydrogen bond O11-H···O7 1.72 Å,0.00
2,C1-O2-C3-C4 -178°; O2-C3-C4-C5 -178°; C4-C5-C6-O7 -3°; C5-C6-C8-C9 68°; C6-C8-C9-O10 -4°,1.03
3,C1-O2-C3-C4 77°; O2-C3-C4-C5 -172°; C4-C5-C6-O7 -7°; C5-C6-C8-C9 -170°; C6-C8-C9-O10 169°; hydrogen bond O11-H···O7 1.72 Å,1.28